Conformers (calculated, gas phase, atoms numbered as in the SMILES, hydrogens last, machine-learned potential, ±0.4 kJ/mol)

CC(C)(C)[C@H](CC(N)=O)C(=O)O

conformer: shape | ΔE (kJ/mol)
1: C1-C2-C5-C6 176°; C2-C5-C6-C7 175°; C5-C6-C7-N8 169°; C6-C7-N8-H25 -173°; C2-C5-C10-O11 87° | 0.00
2: C1-C2-C5-C6 55°; C2-C5-C6-C7 145°; C5-C6-C7-N8 -159°; C6-C7-N8-H25 -1°; C2-C5-C10-O11 20°; hydrogen bond O12-H···O9 1.76 Å | 2.63
3: C1-C2-C5-C6 -168°; C2-C5-C6-C7 -47°; C5-C6-C7-N8 -76°; C6-C7-N8-H25 174°; C2-C5-C10-O11 94°; hydrogen bond N8-H···O11 1.97 Å | 3.54
4: C1-C2-C5-C6 67°; C2-C5-C6-C7 89°; C5-C6-C7-N8 -154°; C6-C7-N8-H25 -6°; C2-C5-C10-O11 92° | 5.33
5: C1-C2-C5-C6 71°; C2-C5-C6-C7 180°; C5-C6-C7-N8 161°; C6-C7-N8-H25 -17°; C2-C5-C10-O11 -78° | 5.61

CCN[C@]1(NN)CC[C@@H]1CO

1: C1-C2-N3-C4 179°; C2-N3-C4-N5 52°; N3-C4-N5-N6 66°; C4-N5-N6-H19 27°; C8-C9-C10-O11 -170°; hydrogen bond N6-H···O11 2.19 Å | 0.00
2: C1-C2-N3-C4 69°; C2-N3-C4-N5 42°; N3-C4-N5-N6 67°; C4-N5-N6-H19 20°; C8-C9-C10-O11 -174°; hydrogen bond N6-H···O11 2.23 Å | 11.42
3: C1-C2-N3-C4 -169°; C2-N3-C4-N5 76°; N3-C4-N5-N6 -175°; C4-N5-N6-H19 -85°; C8-C9-C10-O11 -40°; hydrogen bond O11-H···N3 2.02 Å | 11.74
4: C1-C2-N3-C4 -166°; C2-N3-C4-N5 -60°; N3-C4-N5-N6 81°; C4-N5-N6-H19 -95°; C8-C9-C10-O11 178° | 12.20
5: C1-C2-N3-C4 179°; C2-N3-C4-N5 60°; N3-C4-N5-N6 52°; C4-N5-N6-H19 149°; C8-C9-C10-O11 75° | 14.53

C[Si](C)(C)C[C@](N)(C#N)c1cccs1

1: C1-Si2-C5-C6 -51°; Si2-C5-C6-N7 -172°; C5-C6-N7-H26 -177°; C5-C6-C10-C11 -71° | 0.00
2: C1-Si2-C5-C6 -49°; Si2-C5-C6-N7 -179°; C5-C6-N7-H26 55°; C5-C6-C10-C11 112° | 2.69
3: C1-Si2-C5-C6 165°; Si2-C5-C6-N7 -71°; C5-C6-N7-H26 61°; C5-C6-C10-C11 -110° | 7.76
4: C1-Si2-C5-C6 165°; Si2-C5-C6-N7 55°; C5-C6-N7-H26 180°; C5-C6-C10-C11 -90° | 8.35
5: C1-Si2-C5-C6 74°; Si2-C5-C6-N7 -177°; C5-C6-N7-H26 -48°; C5-C6-C10-C11 114° | 8.90